**Calculated bonds broken and formed (isolated molecules, 298.15 K, bond dissociation enthalpies in kJ/mol, ±2 kJ/mol)**

CSc1nc(Cl)cs1 + N → CSN + Clc1cscn1; broken S-C in CSc1nc(Cl)cs1 368.6, N-H in N 448.6; formed S-N in CSN 280.9, C-H in Clc1cscn1 470.5; ΔH 817.2 - 751.4 = 65.8 kJ/mol